Geometry (computed, isolated molecules, Å, at the energy minimum):

N#C[C@@H]1C(=O)N[C@H]1CC(=O)O, C6H6N2O3

17
N#C[C@@H]1C(=O)N[C@H]1CC(=O)O
N 3.71 -0.91 0.90
C 2.56 -0.83 0.99
C 1.12 -0.71 1.07
C 0.30 -2.01 0.78
O 0.26 -3.11 1.25
N -0.35 -1.38 -0.24
C 0.40 -0.13 -0.17
C -0.45 1.10 0.06
C -1.38 1.34 -1.10
O -1.53 0.58 -2.03
O -2.05 2.49 -0.97
H 0.82 -0.25 2.01
H -0.98 -1.72 -0.95
H 1.07 0.01 -1.02
H 0.18 1.98 0.19
H -1.05 0.99 0.96
H -2.64 2.56 -1.74

Rotational constants (GHz): 2.092, 0.623, 0.528

N#C[C@@H]1C(=O)N[C@H]1CCO, C6H8N2O2

18
N#C[C@@H]1C(=O)N[C@H]1CCO
N -0.66 -0.57 -3.26
C -0.72 -0.05 -2.23
C -0.73 0.60 -0.93
C -0.44 2.13 -0.93
O -0.94 3.09 -1.43
N 0.62 1.94 -0.09
C 0.57 0.47 -0.09
C 0.44 -0.17 1.28
C 0.30 -1.67 1.19
O -0.91 -1.95 0.50
H -1.63 0.33 -0.38
H 1.33 2.58 0.21
H 1.38 0.02 -0.66
H 1.33 0.07 1.87
H -0.42 0.25 1.80
H 0.29 -2.10 2.19
H 1.16 -2.09 0.65
H -0.96 -2.89 0.32

Rotational constants (GHz): 1.850, 1.060, 0.753

N#C[C@@H]1C(=O)N[C@@H]1c1ccc(N)cc1, C10H9N3O

23
N#C[C@@H]1C(=O)N[C@@H]1c1ccc(N)cc1
N 0.07 1.64 -2.77
C 0.59 1.94 -1.79
C 1.25 2.31 -0.55
C 2.73 1.86 -0.39
O 3.75 2.09 -0.97
N 2.41 1.11 0.70
C 0.97 1.39 0.70
C 0.07 0.20 0.53
C -1.20 0.21 1.08
C -2.08 -0.84 0.89
C -1.69 -1.95 0.13
N -2.54 -3.04 -0.01
C -0.41 -1.97 -0.42
C 0.46 -0.90 -0.23
H 1.12 3.37 -0.34
H 2.98 0.55 1.31
H 0.66 1.98 1.56
H -1.52 1.06 1.68
H -3.06 -0.82 1.34
H -2.36 -3.60 -0.83
H -3.52 -2.83 0.08
H -0.10 -2.82 -1.01
H 1.44 -0.93 -0.68

Rotational constants (GHz): 1.533, 0.409, 0.389

N#C[C@@H]1NC(=O)[C@H]1CF, C5H5FN2O

14
N#C[C@@H]1NC(=O)[C@H]1CF
N 0.84 -2.72 -1.79
C 0.70 -1.65 -1.36
C 0.51 -0.31 -0.82
N 1.60 0.18 0.02
C 0.83 0.40 1.13
O 1.05 0.89 2.20
C -0.40 -0.21 0.44
C -1.60 0.69 0.34
F -1.23 1.88 -0.26
H 0.22 0.38 -1.61
H 2.52 0.50 -0.23
H -0.68 -1.18 0.86
H -1.98 0.92 1.34
H -2.39 0.24 -0.26

Rotational constants (GHz): 2.422, 1.279, 0.976

N#C[C@@H]1NC(=O)[C@@H]1c1ccc(F)cc1, C10H7FN2O

21
N#C[C@@H]1NC(=O)[C@@H]1c1ccc(F)cc1
N 0.16 -1.88 2.49
C -0.09 -0.76 2.33
C -0.38 0.66 2.16
N -1.80 0.98 2.09
C -1.77 1.47 0.81
O -2.62 1.90 0.09
C -0.25 1.22 0.70
C 0.24 0.30 -0.38
C 1.57 -0.12 -0.37
C 2.05 -0.98 -1.34
C 1.19 -1.40 -2.34
F 1.65 -2.23 -3.29
C -0.13 -1.00 -2.38
C -0.61 -0.14 -1.39
H 0.17 1.23 2.91
H -2.55 0.84 2.74
H 0.30 2.16 0.70
H 2.23 0.22 0.42
H 3.08 -1.32 -1.34
H -0.77 -1.35 -3.18
H -1.63 0.19 -1.43

Rotational constants (GHz): 1.251, 0.469, 0.385

N#C[C@@H]1NC(=O)[C@H]1c1ccc(F)cc1, C10H7FN2O

21
N#C[C@@H]1NC(=O)[C@H]1c1ccc(F)cc1
N 0.58 1.19 4.13
C 0.00 0.85 3.19
C -0.70 0.41 1.98
N -1.71 -0.62 2.19
C -1.13 -1.55 1.35
O -1.48 -2.63 0.98
C 0.07 -0.62 1.08
C 0.34 -0.21 -0.33
C 1.57 0.35 -0.67
C 1.83 0.79 -1.96
C 0.84 0.65 -2.91
F 1.08 1.07 -4.16
C -0.39 0.09 -2.62
C -0.64 -0.34 -1.32
H -1.06 1.28 1.43
H -2.57 -0.62 2.71
H 0.97 -0.98 1.57
H 2.34 0.45 0.09
H 2.78 1.23 -2.23
H -1.13 -0.01 -3.40
H -1.58 -0.80 -1.09

Rotational constants (GHz): 1.326, 0.395, 0.327